Calculated tautomers (gas phase, 298.15 K, ±1.9 kJ/mol)

tautomer A: tautomer B | ΔH (A to B) (kJ/mol) | ΔG (A to B) (kJ/mol)
- Nc1ccc(OC(=O)CC(=O)O)cc1: Nc1ccc(OC(O)=CC(=O)O)cc1 | 29 | 33
- Nc1ccc(OC(=O)CC(=O)O)cc1: Nc1ccc(OC(=O)C=C(O)O)cc1 | 31 | 35
- O=C(O)CC(=O)OB(O)O: O=C(C=C(O)O)OB(O)O | 26 | 31
- O=C(O)CC(=O)OB(O)O: O=C(O)C=C(O)OB(O)O | 59 | 62
- O=C(O)CC(=O)OC(F)F: O=C(C=C(O)O)OC(F)F | 27 | 32
- O=C(O)CC(=O)OC(F)F: O=C(O)C=C(O)OC(F)F | 33 | 38
- O=C(O)CC(=O)OC1CC1: O=C(C=C(O)O)OC1CC1 | 31 | 35
- O=C(O)CC(=O)OC1CC1: O=C(O)C=C(O)OC1CC1 | 33 | 37